Calculated bonds broken and formed (isolated molecules, 298.15 K, bond dissociation enthalpies in kJ/mol, ±2 kJ/mol)

CCC=CCC(C)=O + ClCl → CC(=O)CC=CCl + CCCl: ΔH -94.2 kJ/mol
  broken: C-C in CCC=CCC(C)=O 419.8, Cl-Cl in ClCl 242.0
  formed: C-Cl in CC(=O)CC=CCl 401.8, C-Cl in CCCl 354.2

CCC=CN + C → CCCC=CN + [H][H]: ΔH 50.9 kJ/mol
  broken: C-H in CCC=CN 424.9, C-H in C 438.0
  formed: C-C in CCCC=CN 376.6, H-H in [H][H] 435.4

CCC=CN(C)C + OO → CO + CN(C)C=CCO: ΔH -198.6 kJ/mol
  broken: C-C in CCC=CN(C)C 305.0, O-O in OO 209.5
  formed: C-O in CO 384.1, C-O in CN(C)C=CCO 329.0